Computed geometry (isolated molecules, Å, at the energy minimum):

C=C/C=C\O[C@H](C=C)S(C)(=O)=O, C8H12O3S:

Rotational constants (GHz): 1.339, 0.495, 0.421

24
C=C/C=C\O[C@H](C=C)S(C)(=O)=O C8H12O3S
C -0.917 1.090 -3.944
C -0.569 0.875 -2.670
C -1.200 1.536 -1.544
C -0.863 1.343 -0.265
O 0.155 0.480 0.064
C 0.454 0.357 1.424
C 1.864 -0.092 1.623
C 2.712 -0.315 0.621
S -0.704 -0.810 2.207
C -0.506 -2.278 1.251
O -0.233 -1.041 3.541
O -2.027 -0.303 1.986
H -0.422 0.577 -4.755
H -1.706 1.786 -4.199
H 0.226 0.174 -2.445
H -2.003 2.234 -1.736
H -1.362 1.824 0.563
H 0.257 1.285 1.973
H 2.155 -0.233 2.655
H 3.723 -0.635 0.822
H 2.415 -0.172 -0.407
H 0.506 -2.651 1.375
H -1.231 -2.984 1.648
H -0.723 -2.047 0.212

O=C(O)c1nc(C2CC2)co1, C7H7NO3:

Rotational constants (GHz): 2.619, 0.670, 0.557

18
O=C(O)c1nc(C2CC2)co1 C7H7NO3
O 2.793 -1.273 2.757
C 1.812 -1.435 2.084
O 1.082 -2.557 2.059
C 1.261 -0.409 1.173
N 0.220 -0.487 0.408
C 0.163 0.746 -0.225
C -0.889 1.071 -1.193
C -2.267 0.497 -0.981
C -1.409 -0.026 -2.089
C 1.204 1.496 0.219
O 1.918 0.763 1.119
H 1.512 -3.165 2.674
H -0.827 2.063 -1.616
H -2.391 -0.135 -0.115
H -3.109 1.122 -1.234
H -1.660 0.241 -3.103
H -0.969 -1.002 -1.952
H 1.557 2.489 0.015

CO[C@H]1[C@H]2N[C@H](F)OC[C@H]2NC[C@@]1(Br)N(C)C, C10H19BrFN3O2:

Rotational constants (GHz): 0.639, 0.267, 0.236

36
CO[C@H]1[C@H]2N[C@H](F)OC[C@H]2NC[C@@]1(Br)N(C)C C10H19BrFN3O2
C -0.875 2.441 -0.050
O -0.305 1.271 0.501
C 0.356 0.428 -0.431
C 1.585 -0.162 0.268
N 2.371 0.929 0.847
C 2.082 1.320 2.197
F 3.303 1.694 2.736
O 1.519 0.338 2.984
C 1.885 -0.984 2.587
C 1.188 -1.277 1.276
N -0.244 -1.336 1.535
C -1.064 -1.505 0.351
C -0.635 -0.656 -0.870
Br 0.557 -1.978 -2.080
N -1.699 -0.208 -1.646
C -1.382 0.559 -2.843
C -2.720 -1.201 -1.956
H -1.746 2.210 -0.666
H -1.185 3.060 0.788
H -0.137 2.988 -0.644
H 0.713 1.015 -1.278
H 2.210 -0.597 -0.506
H 3.357 0.723 0.793
H 1.430 2.185 2.265
H 1.529 -1.643 3.372
H 2.970 -1.075 2.501
H 1.504 -2.247 0.888
H -0.504 -0.466 1.983
H -2.072 -1.198 0.623
H -1.091 -2.555 0.066
H -0.703 1.376 -2.626
H -0.928 -0.081 -3.606
H -2.307 0.980 -3.231
H -3.057 -1.714 -1.063
H -3.571 -0.693 -2.402
H -2.335 -1.943 -2.664